## Tautomeric equilibria, computed (gas phase, 298.15 K, ±2 kJ/mol)

tautomer A	tautomer B	ΔH (A to B) (kJ/mol)	ΔG (A to B) (kJ/mol)
N=C(O)c1c[nH]c(C(N)=O)n1	NC(=O)c1c[nH]c(C(N)=O)n1	-52.0	-54.5
N=C(O)c1cnc(C(N)=O)[nH]1	NC(=O)c1c[nH]c(C(N)=O)n1	-60.5	-62.8
NC(=O)C1=NC(=C(N)O)C=N1	NC(=O)c1c[nH]c(C(N)=O)n1	-100.7	-102.0
N=C(O)C1=NC(C(=N)O)C=N1	NC(=O)c1c[nH]c(C(N)=O)n1	-218.9	-221.8